## Heats of reaction (calculated, isolated molecules, 298.15 K, from a machine-learned potential, ±3 kJ/mol)

reaction	type	ΔH (kJ/mol)	Gibbs energy of reaction (kJ/mol)	log10 K
C#Cc1nccc(-c2cccs2)n1 + methane (C) = acetylene (C#C) + Cc1nccc(-c2cccs2)n1	exchange of groups with methane	10	7	-1.2
C#Cc1nccc(-c2cccs2)n1 + nitric acid (O[N+](=O)[O-]) = C#Cc1nc(-c2cccs2)cc([N+](=O)[O-])n1 + water (O)	nitration of the aromatic ring with nitric acid	-108	-103	18.0
C#Cc1nccc(-c2cccs2)n1 + hydrogen ([H][H]) = C=Cc1nccc(-c2cccs2)n1	hydrogenation of the C#C bond to C=C	-196	-158	27.7
C#Cc1nccc(-c2cccs2)n1 + chlorine (ClCl) = C#Cc1nccc(-c2sccc2Cl)n1 + hydrogen chloride (Cl)	chlorination of the aromatic ring	-112	-108	18.9
C#Cc1nccc(Br)n1 + chlorine (ClCl) = C#Cc1nc(Cl)cc(Br)n1 + hydrogen chloride (Cl)	chlorination of the aromatic ring	-124	-122	21.4
C#Cc1nccc(Br)n1 + hydrogen chloride (Cl) = C#Cc1nccc(Cl)n1 + hydrogen bromide (Br)	exchange of bromine for chlorine	2	2	-0.3
C#Cc1nccc(Br)n1 + nitric acid (O[N+](=O)[O-]) = C#Cc1nc(Br)cc([N+](=O)[O-])n1 + water (O)	nitration of the aromatic ring with nitric acid	-103	-97	17.1
C#Cc1nccc(Br)n1 + nitric acid (O[N+](=O)[O-]) = C#Cc1ncc([N+](=O)[O-])c(Br)n1 + water (O)	nitration of the aromatic ring with nitric acid	-82	-77	13.4
C#Cc1nccc(C#CC)n1 + chlorine (ClCl) = C#Cc1nccc(C#CCCl)n1 + hydrogen chloride (Cl)	chlorination of a saturated carbon	-97	-93	16.2
C#Cc1nccc(C#CC)n1 + nitric acid (O[N+](=O)[O-]) = C#Cc1ncc([N+](=O)[O-])c(C#CC)n1 + water (O)	nitration of the aromatic ring with nitric acid	-95	-89	15.6
C#Cc1nccc(C#CC)n1 + chlorine (ClCl) = C#Cc1nc(Cl)cc(C#CC)n1 + hydrogen chloride (Cl)	chlorination of the aromatic ring	-127	-125	21.9
C#Cc1nccc(C(=O)O)n1 + methanol (CO) = C#Cc1nccc(C(=O)OC)n1 + water (O)	esterification with methanol	-10	-6	1.1
C#Cc1nccc(C(=O)O)n1 + methylamine (CN) = C#Cc1nccc(C(=O)NC)n1 + water (O)	condensation of the acid with methylamine	-46	-45	7.8
C#Cc1nccc(C(=O)O)n1 + chlorine (ClCl) = C#Cc1ncc(Cl)c(C(=O)O)n1 + hydrogen chloride (Cl)	chlorination of the aromatic ring	-95	-93	16.3
C#Cc1nccc(C(=O)O)n1 + chlorine (ClCl) = C#Cc1nc(Cl)cc(C(=O)O)n1 + hydrogen chloride (Cl)	chlorination of the aromatic ring	-123	-121	21.2
C#Cc1nccc(C(C)(C)C)n1 + chlorine (ClCl) = C#Cc1nccc(C(C)(C)CCl)n1 + hydrogen chloride (Cl)	chlorination of a saturated carbon	-121	-118	20.7
C#Cc1nccc(C(C)(C)C)n1 + methane (C) = C#Cc1nccc(C(C)C)n1 + ethane (CC)	exchange of groups with methane	19	12	-2.1
C#Cc1nccc(C(C)(C)C)n1 + nitric acid (O[N+](=O)[O-]) = C#Cc1ncc([N+](=O)[O-])c(C(C)(C)C)n1 + water (O)	nitration of the aromatic ring with nitric acid	-85	-79	13.9
C#Cc1nccc(C(C)(C)C)n1 + nitric acid (O[N+](=O)[O-]) = C#Cc1nc([N+](=O)[O-])cc(C(C)(C)C)n1 + water (O)	nitration of the aromatic ring with nitric acid	-112	-106	18.6
C#Cc1nccc(C(F)(F)F)n1 + methane (C) = acetylene (C#C) + Cc1nccc(C(F)(F)F)n1	exchange of groups with methane	4	1	-0.2
C#Cc1nccc(C(F)(F)F)n1 + hydrogen ([H][H]) = C=Cc1nccc(C(F)(F)F)n1	hydrogenation of the C#C bond to C=C	-198	-161	28.1
C#Cc1nccc(C(F)(F)F)n1 + chlorine (ClCl) = C#Cc1nc(Cl)cc(C(F)(F)F)n1 + hydrogen chloride (Cl)	chlorination of the aromatic ring	-124	-122	21.3